**Computed proton affinities (gas phase, 298.15 K, ±2 kJ/mol)**

COP(=O)(O)OCCO:

ion formed: atom; proton affinity (kJ/mol)
COP(O)(=[OH+])OCCO: O; 902.0
C[OH+]P(=O)(O)OCCO: O; 810.7
COP(=O)(O)[OH+]CCO: O; 773.1

C[Si](C)(C)c1cccc(OP(=O)(O)O)c1:

C[Si](C)(C)c1cccc(OP(O)(O)=[OH+])c1: O; 863.8
C[Si](C)(C)c1cccc([OH+]P(=O)(O)O)c1: O; 749.5
C[Si](C)(C)c1cccc(OP(=O)(O)[OH2+])c1: O; 731.2

CSc1ncc[nH]1:

CSc1[nH]cc[nH+]1: N; 954.3
C[SH+]c1ncc[nH]1: S; 812.8